Computed effects of one substituent (isolated molecules, 298.15 K, from a machine-learned potential, ±2 kJ/mol)

Bond dissociation enthalpy

| substituent | molecule | product | bond dissociation enthalpy (kJ/mol) |
| --- | --- | --- | --- |
| 2-oxopropyl | CC(=O)CCC(=O)OC(C)=O | CC(=O)CC[C]=O + CC([O])=O | 382 |
| formyl | CC(=O)OC(=O)CC=O | CC([O])=O + O=[C]CC=O | 378 |
| difluoromethyl | CC(=O)OC(=O)CC(F)F | CC([O])=O + O=[C]CC(F)F | 377 |
| 4-fluorophenyl | CC(=O)OC(=O)Cc1ccc(F)cc1 | CC([O])=O + O=[C]Cc1ccc(F)cc1 | 379 |
| 4-chlorophenyl | CC(=O)OC(=O)Cc1ccc(Cl)cc1 | CC([O])=O + O=[C]Cc1ccc(Cl)cc1 | 379 |

| substituent | molecule | product | bond dissociation enthalpy (kJ/mol) |
| --- | --- | --- | --- |
| isopropyl | CC(C)CCCN | CC(C)C[CH]CN + [H] | 413 |
| 4-cyanophenyl | N#Cc1ccc(CCCN)cc1 | N#Cc1ccc(C[CH]CN)cc1 + [H] | 416 |
| vinyl | C=CCCCN | C=CC[CH]CN + [H] | 416 |
| dimethylamino | CN(C)CCCN | CN(C)C[CH]CN + [H] | 418 |
| ethyl | CCCCCN | CCC[CH]CN + [H] | 415 |

Deprotonation enthalpy

| substituent | molecule | product | deprotonation enthalpy (kJ/mol) |
| --- | --- | --- | --- |
| methoxy | COCNC(=O)NCc1ccccc1 | COCNC(=O)[N-]Cc1ccccc1 | 1471 |
| hydroxymethyl | O=C(NCCO)NCc1ccccc1 | O=C([N-]Cc1ccccc1)NCCO | 1451 |
| tert-butyl | CC(C)(C)CNC(=O)NCc1ccccc1 | CC(C)(C)CNC(=O)[N-]Cc1ccccc1 | 1490 |
| aminomethyl | NCCNC(=O)NCc1ccccc1 | NCCNC(=O)[N-]Cc1ccccc1 | 1482 |
| dimethylamino | CN(C)CNC(=O)NCc1ccccc1 | CN(C)CNC(=O)[N-]Cc1ccccc1 | 1484 |